Calculated bonds broken and formed (isolated molecules, 298.15 K, bond dissociation enthalpies in kcal/mol, ±0.6 kcal/mol)

O=C(CC(F)(F)F)OCCO + OO (hydrogen peroxide) -> OCCO (ethylene glycol) + O=C(CC(F)(F)F)OO; broken C-O in O=C(CC(F)(F)F)OCCO 92.3, O-O in OO (hydrogen peroxide) 50.1; formed C-O in OCCO (ethylene glycol) 95.7, O-O in O=C(CC(F)(F)F)OO 46.3; ΔH 142.4 - 142.0 = 0.4 kcal/mol